Conformers, computed (gas phase, atoms numbered as in the SMILES, hydrogens last, machine-learned potential, ±0.4 kJ/mol)

COC(=O)c1cncc(N)c1:

conformer: shape | relative energy (kJ/mol)
1: C1-O2-C3-O4 0°; O2-C3-C5-C6 1°; C8-C9-N10-H17 157° | 0.00
2: C1-O2-C3-O4 0°; O2-C3-C5-C6 179°; C8-C9-N10-H17 156° | 2.16

CCC[C@@H](OC(C)=O)[N+](=O)[O-]:

1: C1-C2-C3-C4 -180°; C2-C3-C4-O5 67°; C3-C4-O5-C6 -169°; C4-O5-C6-C7 -174°; C3-C4-N9-O10 70° | 0.00
2: C1-C2-C3-C4 61°; C2-C3-C4-O5 63°; C3-C4-O5-C6 -169°; C4-O5-C6-C7 -176°; C3-C4-N9-O10 -107° | 1.13
3: C1-C2-C3-C4 -176°; C2-C3-C4-O5 177°; C3-C4-O5-C6 -174°; C4-O5-C6-C7 -178°; C3-C4-N9-O10 -89° | 3.22
4: C1-C2-C3-C4 -61°; C2-C3-C4-O5 180°; C3-C4-O5-C6 -174°; C4-O5-C6-C7 -178°; C3-C4-N9-O10 88° | 3.24
5: C1-C2-C3-C4 -179°; C2-C3-C4-O5 -177°; C3-C4-O5-C6 -90°; C4-O5-C6-C7 -178°; C3-C4-N9-O10 113° | 12.28

Clc1ncc(/C=C\c2cnccn2)cc1NNCBr:

1: C4-C5-C6-C7 141°; C6-C7-C8-C9 -40°; C14-C15-N16-N17 26°; C15-N16-N17-C18 89°; N16-N17-C18-Br19 60° | 0.00
2: C4-C5-C6-C7 146°; C6-C7-C8-C9 -41°; C14-C15-N16-N17 25°; C15-N16-N17-C18 -155°; N16-N17-C18-Br19 -64° | 5.94
3: C4-C5-C6-C7 -145°; C6-C7-C8-C9 40°; C14-C15-N16-N17 -25°; C15-N16-N17-C18 156°; N16-N17-C18-Br19 63° | 5.97
4: C4-C5-C6-C7 48°; C6-C7-C8-C9 36°; C14-C15-N16-N17 25°; C15-N16-N17-C18 86°; N16-N17-C18-Br19 60° | 8.49

OB(O)[C@@H]1CCC[C@@H]1COc1ccnnc1:

1: H17-O1-B2-O3 -3°; O1-B2-O3-H18 -179°; O1-B2-C4-C5 42°; C7-C8-C9-O10 177°; C8-C9-O10-C11 166° | 0.00
2: H17-O1-B2-O3 0°; O1-B2-O3-H18 176°; O1-B2-C4-C5 13°; C7-C8-C9-O10 179°; C8-C9-O10-C11 -177° | 3.09
3: H17-O1-B2-O3 -4°; O1-B2-O3-H18 3°; O1-B2-C4-C5 41°; C7-C8-C9-O10 176°; C8-C9-O10-C11 163° | 7.49
4: H17-O1-B2-O3 179°; O1-B2-O3-H18 179°; O1-B2-C4-C5 11°; C7-C8-C9-O10 -176°; C8-C9-O10-C11 -175° | 12.66
5: H17-O1-B2-O3 -3°; O1-B2-O3-H18 5°; O1-B2-C4-C5 3°; C7-C8-C9-O10 -170°; C8-C9-O10-C11 -80° | 14.49

OB(O)[C@@H]1CCC[C@H]1COc1ccnnc1:

1: H17-O1-B2-O3 -174°; O1-B2-O3-H18 1°; O1-B2-C4-C5 77°; C7-C8-C9-O10 -179°; C8-C9-O10-C11 -176° | 0.00
2: H17-O1-B2-O3 -3°; O1-B2-O3-H18 0°; O1-B2-C4-C5 69°; C7-C8-C9-O10 175°; C8-C9-O10-C11 78° | 4.35
3: H17-O1-B2-O3 2°; O1-B2-O3-H18 -2°; O1-B2-C4-C5 -121°; C7-C8-C9-O10 -179°; C8-C9-O10-C11 -175° | 5.11
4: H17-O1-B2-O3 1°; O1-B2-O3-H18 -1°; O1-B2-C4-C5 -171°; C7-C8-C9-O10 -64°; C8-C9-O10-C11 -179° | 7.96

C=C[C@@H]1CCC[C@@H](OC(C)=O)C1:

1: C1-C2-C3-C4 133°; C6-C7-O8-C9 -158°; C7-O8-C9-C10 -179°; C2 on C3 axial; O8 on C7 equatorial | 0.00
2: C1-C2-C3-C4 -9°; C6-C7-O8-C9 -81°; C7-O8-C9-C10 179°; C2 on C3 axial; O8 on C7 equatorial | 4.98
3: C1-C2-C3-C4 -10°; C6-C7-O8-C9 64°; C7-O8-C9-C10 -179°; C2 on C3 axial; O8 on C7 equatorial | 15.51
4: C1-C2-C3-C4 -117°; C6-C7-O8-C9 -77°; C7-O8-C9-C10 179° | 22.28
5: C1-C2-C3-C4 -122°; C6-C7-O8-C9 -80°; C7-O8-C9-C10 180° | 24.08